Computed bond dissociation enthalpies of NCc1cc(CO)c(N)o1 (gas phase, 298.15 K, ±0.5 kcal/mol)

{"bond": "C-N", "radicals_formed": "amino radical ([NH2]) + [CH2]c1cc(CO)c(N)o1", "bond_dissociation_enthalpy_kcal_per_mol": 67.8}
{"bond": "N-H", "radicals_formed": "[NH]c1oc(CN)cc1CO + hydrogen atom ([H])", "bond_dissociation_enthalpy_kcal_per_mol": 77.9}
{"bond": "C-H", "radicals_formed": "N[CH]c1cc(CO)c(N)o1 + hydrogen atom ([H])", "bond_dissociation_enthalpy_kcal_per_mol": 80.1}
{"bond": "C-O", "radicals_formed": "[CH2]c1cc(CN)oc1N + hydroxyl radical ([OH])", "bond_dissociation_enthalpy_kcal_per_mol": 81.7}
{"bond": "C-H", "radicals_formed": "NCc1cc([CH]O)c(N)o1 + hydrogen atom ([H])", "bond_dissociation_enthalpy_kcal_per_mol": 82.5}
{"bond": "N-H", "radicals_formed": "[NH]Cc1cc(CO)c(N)o1 + hydrogen atom ([H])", "bond_dissociation_enthalpy_kcal_per_mol": 101.0}
{"bond": "O-H", "radicals_formed": "NCc1cc(C[O])c(N)o1 + hydrogen atom ([H])", "bond_dissociation_enthalpy_kcal_per_mol": 105.2}
{"bond": "C-C", "radicals_formed": "[CH2]N + Nc1o[c]cc1CO", "bond_dissociation_enthalpy_kcal_per_mol": 105.4}
{"bond": "C-C", "radicals_formed": "NCc1c[c]c(N)o1 + [CH2]O", "bond_dissociation_enthalpy_kcal_per_mol": 108.1}
{"bond": "C-N", "radicals_formed": "NCc1cc(CO)[c]o1 + amino radical ([NH2])", "bond_dissociation_enthalpy_kcal_per_mol": 112.0}
{"bond": "C-H", "radicals_formed": "NCc1[c]c(CO)c(N)o1 + hydrogen atom ([H])", "bond_dissociation_enthalpy_kcal_per_mol": 119.3}